## Geometry (calculated, isolated molecules, Å, at the energy minimum)

26
C10H13BO2
O -2.61 -2.34 2.80
O -1.93 -2.86 0.63
H -1.54 0.14 3.49
C -0.39 -0.42 0.35
C 0.42 1.67 1.21
H -2.45 -3.64 0.83
C 2.03 -0.11 -1.71
H -0.04 1.91 -2.84
C 0.37 0.74 0.17
B -1.91 -1.99 1.68
C -1.08 -0.67 1.54
C 0.33 0.96 -2.46
H 2.25 1.11 -3.51
C -0.27 1.45 2.40
H -2.55 -1.69 3.51
C 1.10 0.98 -1.12
H 1.00 2.57 1.08
H 3.09 -0.06 -1.45
H 1.66 1.92 -1.04
C 1.58 0.34 -3.11
C -1.01 0.29 2.56
H 1.65 -1.10 -1.47
H -0.49 0.24 -2.42
H 1.44 -0.43 -3.87
H -0.22 2.18 3.19
H -0.44 -1.16 -0.44

Structure: OB(O)c1cccc(C2CCC2)c1